Calculated reaction thermochemistry (gas phase, 298.15 K, ±0.03 eV)

reaction: type, ΔH (eV), ΔG (eV)
- c1nc2nnncc2[nH]1 + nitric acid (O[N+](=O)[O-]) → O=[N+]([O-])c1nnnc2nc[nH]c12 + water (O): nitration of the aromatic ring with nitric acid, -1.173, -1.112
- c1nc2nnncc2[nH]1 + nitric acid (O[N+](=O)[O-]) → O=[N+]([O-])c1nc2nnncc2[nH]1 + water (O): nitration of the aromatic ring with nitric acid, -0.928, -0.872
- c1nc2nnncc2[nH]1 + chlorine (ClCl) → Clc1nnnc2nc[nH]c12 + hydrogen chloride (Cl): chlorination of the aromatic ring, -1.304, -1.284
- c1nc2nnncc2[nH]1 + chlorine (ClCl) → Clc1nc2nnncc2[nH]1 + hydrogen chloride (Cl): chlorination of the aromatic ring, -1.172, -1.152
- O=C(C[N+](=O)[O-])Nc1cccc(F)c1 + chlorine (ClCl) → O=C(Nc1cccc(F)c1)C(Cl)[N+](=O)[O-] + hydrogen chloride (Cl): chlorination of a saturated carbon, -0.933, -0.904
- O=C(C[N+](=O)[O-])Nc1cccc(F)c1 + nitric acid (O[N+](=O)[O-]) → O=C(C[N+](=O)[O-])Nc1cccc(F)c1[N+](=O)[O-] + water (O): nitration of the aromatic ring with nitric acid, -0.866, -0.788
- O=C(C[N+](=O)[O-])Nc1cccc(F)c1 + methane (C) → CC[N+](=O)[O-] + O=CNc1cccc(F)c1: exchange of groups with methane, 0.185, 0.067
- O=C(C[N+](=O)[O-])Nc1cccc(F)c1 + water (O) → Nc1cccc(F)c1 + O=C(O)C[N+](=O)[O-]: hydrolysis of the C(=O)-N bond, 0.200, 0.106
- O=C(C[N+](=O)[O-])Nc1cccc(F)c1 + chlorine (ClCl) → O=C(C[N+](=O)[O-])Nc1cccc(F)c1Cl + hydrogen chloride (Cl): chlorination of the aromatic ring, -1.164, -1.128
- O=C(C[N+](=O)[O-])Nc1cccc(F)c1 + chlorine (ClCl) → O=C(C[N+](=O)[O-])Nc1ccc(Cl)c(F)c1 + hydrogen chloride (Cl): chlorination of the aromatic ring, -1.152, -1.122
- O=C(C[N+](=O)[O-])Nc1cccc(F)c1 + methane (C) → CC(=O)Nc1cccc(F)c1 + nitromethane (C[N+](=O)[O-]): exchange of groups with methane, 0.009, -0.154
- O=C(C[N+](=O)[O-])Nc1cccc(F)c1 + nitric acid (O[N+](=O)[O-]) → O=C(C[N+](=O)[O-])Nc1ccc([N+](=O)[O-])c(F)c1 + water (O): nitration of the aromatic ring with nitric acid, -1.014, -0.945
- O=C(O)N1CCOC([N+](=O)[O-])C1 + methanol (CO) → COC(=O)N1CCOC([N+](=O)[O-])C1 + water (O): esterification with methanol, -0.200, -0.141
- O=C(O)N1CCOC([N+](=O)[O-])C1 + methylamine (CN) → CNC(=O)N1CCOC([N+](=O)[O-])C1 + water (O): condensation of the acid with methylamine, -0.043, -0.015
- O=C(O)N1CCOC([N+](=O)[O-])C1 + chlorine (ClCl) → O=C(O)N1CCOC([N+](=O)[O-])C1Cl + hydrogen chloride (Cl): chlorination of a saturated carbon, -1.278, -1.247
- O=C(O)N1CCOC([N+](=O)[O-])C1 + chlorine (ClCl) → O=C(O)N1CC(Cl)OC([N+](=O)[O-])C1 + hydrogen chloride (Cl): chlorination of a saturated carbon, -1.234, -1.204
- O=C(O)N1CCOC([N+](=O)[O-])C1 + 3 hydrogen ([H][H]) → NC1CN(C(=O)O)CCO1 + 2 water (O): reduction of the nitro group with hydrogen, -4.813, -4.678
- CC(C)(C)CS(=O)(=O)NCO + chlorine (ClCl) → CC(C)(C)C(Cl)S(=O)(=O)NCO + hydrogen chloride (Cl): chlorination of a saturated carbon, -1.046, -1.014
- CC(C)(C)CS(=O)(=O)NCO → CC(C)(C)CS(=O)(=O)NC=O + hydrogen ([H][H]): loss of hydrogen from the alcohol, 0.493, 0.093
- CC(C)(C)CS(=O)(=O)NCO + chlorine (ClCl) → CC(C)(C)CS(=O)(=O)NC(O)Cl + hydrogen chloride (Cl): chlorination of a saturated carbon, -1.219, -1.209
- CC(C)(C)CS(=O)(=O)NCO + methane (C) → ethane (CC) + CC(C)CS(=O)(=O)NCO: exchange of groups with methane, 0.172, 0.101
- N#Cc1ccc(C2CCN2)cc1 + chlorine (ClCl) → N#Cc1ccc(C2CCN2)c(Cl)c1 + hydrogen chloride (Cl): chlorination of the aromatic ring, -1.260, -1.233
- N#Cc1ccc(C2CCN2)cc1 + nitric acid (O[N+](=O)[O-]) → N#Cc1ccc(C2CCN2)cc1[N+](=O)[O-] + water (O): nitration of the aromatic ring with nitric acid, -1.047, -0.980
- N#Cc1ccc(C2CCN2)cc1 + water (O) → NC(=O)c1ccc(C2CCN2)cc1: addition of water to the C≡N bond, -0.743, -0.250
- N#Cc1ccc(C2CCN2)cc1 + chlorine (ClCl) → N#Cc1ccc(C2CCN2)cc1Cl + hydrogen chloride (Cl): chlorination of the aromatic ring, -1.194, -1.167
- N#Cc1ccc(C2CCN2)cc1 + chlorine (ClCl) → N#Cc1ccc(C2NCC2Cl)cc1 + hydrogen chloride (Cl): chlorination of a saturated carbon, -1.323, -1.294
- N#Cc1ccc(C2CCN2)cc1 + nitric acid (O[N+](=O)[O-]) → N#Cc1ccc(C2CCN2)c([N+](=O)[O-])c1 + water (O): nitration of the aromatic ring with nitric acid, -1.160, -1.082
- N#Cc1ccc(C2CCN2)cc1 + chlorine (ClCl) → N#Cc1ccc(C2(Cl)CCN2)cc1 + hydrogen chloride (Cl): chlorination of a saturated carbon, -1.474, -1.436
- N#Cc1ccc(C2CCN2)cc1 + methane (C) → hydrogen cyanide (C#N) + Cc1ccc(C2CCN2)cc1: exchange of groups with methane, 0.424, 0.377
- COC(=O)CCCCC(C)C + chlorine (ClCl) → COC(=O)CCCC(Cl)C(C)C + hydrogen chloride (Cl): chlorination of a saturated carbon, -1.380, -1.336
- COC(=O)CCCCC(C)C + chlorine (ClCl) → COC(=O)CCCCC(C)CCl + hydrogen chloride (Cl): chlorination of a saturated carbon, -1.226, -1.182
- COC(=O)CCCCC(C)C + methane (C) → CCC(C)C + CCCC(=O)OC: exchange of groups with methane, 0.128, 0.021
- COC(=O)CCCCC(C)C + water (O) → CC(C)CCCCC(=O)O + methanol (CO): hydrolysis of the C(=O)-O bond, 0.210, 0.150
- COC(=O)CCCCC(C)C + methane (C) → ethane (CC) + CCCCCCC(=O)OC: exchange of groups with methane, 0.182, 0.106